Relaxed molecules, calculated positions (Å). Atoms in the order of the SMILES, hydrogens last

CC(=O)[C@@H]1O[C@@H]1c1ccc(C)cc1:

Bonds of each atom but hydrogen, with their lengths:
C1: C2 1.500, H14 1.089, H15 1.090, H16 1.085
C2: C1 1.500, O3 1.211, C4 1.502
O3: C2 1.211
C4: C2 1.502, O5 1.427, C6 1.473, H17 1.084
O5: C4 1.427, C6 1.425
C6: C4 1.473, O5 1.425, C7 1.487, H18 1.086
C7: C6 1.487, C8 1.391, C13 1.392
C8: C7 1.391, C9 1.391, H19 1.082
C9: C8 1.391, C10 1.394, H20 1.082
C10: C9 1.394, C11 1.502, C12 1.396
C11: C10 1.502, H21 1.089, H22 1.090, H23 1.088
C12: C10 1.396, C13 1.389, H24 1.083
C13: C7 1.392, C12 1.389, H25 1.081

Double bond: C2=O3
Aromatic bonds: C7:C8, C7:C13, C8:C9, C9:C10, C10:C12, C12:C13

atom	x (Å)	y (Å)	z (Å)
C1	-2.166	-0.532	1.677
C2	-2.488	0.835	1.151
O3	-2.573	1.817	1.855
C4	-2.736	1.002	-0.321
O5	-2.715	-0.155	-1.156
C6	-1.660	0.792	-1.305
C7	-0.290	0.360	-0.919
C8	0.591	1.265	-0.335
C9	1.876	0.865	0.015
C10	2.307	-0.442	-0.209
C11	3.683	-0.883	0.202
C12	1.416	-1.339	-0.800
C13	0.131	-0.946	-1.152
H14	-2.926	-1.242	1.354
H15	-1.217	-0.873	1.263
H16	-2.110	-0.489	2.760
H17	-3.503	1.733	-0.551
H18	-1.733	1.379	-2.216
H19	0.270	2.280	-0.142
H20	2.550	1.576	0.475
H21	4.365	-0.036	0.257
H22	3.660	-1.355	1.184
H23	4.091	-1.604	-0.503
H24	1.733	-2.358	-0.986
H25	-0.556	-1.653	-1.596

C=CO[C@@H](/C=C\Cl)[C@@H]1CO1:

Bonds of each atom but hydrogen, with their lengths:
C1: C2 1.332, H11 1.079, H12 1.078
C2: C1 1.332, O3 1.357, H13 1.079
O3: C2 1.357, C4 1.423
C4: O3 1.423, C5 1.499, C8 1.501, H14 1.092
C5: C4 1.499, C6 1.329, H15 1.083
C6: C5 1.329, Cl7 1.727, H16 1.078
Cl7: C6 1.727
C8: C4 1.501, C9 1.458, O10 1.422, H17 1.085
C9: C8 1.458, O10 1.432, H18 1.083, H19 1.082
O10: C8 1.422, C9 1.432

Double bonds: C1=C2, C5=C6

atom	x (Å)	y (Å)	z (Å)
C1	2.514	0.928	0.073
C2	1.892	0.956	-1.105
O3	0.649	0.503	-1.408
C4	-0.098	-0.080	-0.347
C5	-0.634	0.986	0.560
C6	-0.682	0.939	1.887
Cl7	-0.078	-0.385	2.817
C8	-1.220	-0.840	-0.993
C9	-1.779	-2.014	-0.333
O10	-0.901	-2.146	-1.457
H11	2.077	0.536	0.978
H12	3.516	1.322	0.123
H13	2.359	1.365	-1.988
H14	0.526	-0.789	0.201
H15	-1.033	1.870	0.077
H16	-1.095	1.730	2.491
H17	-1.843	-0.261	-1.667
H18	-1.360	-2.334	0.613
H19	-2.809	-2.288	-0.521

O=C(C1CCC1)[C@@H]1CO1:

Bonds of each atom but hydrogen, with their lengths:
O1: C2 1.213
C2: O1 1.213, C3 1.498, C7 1.497
C3: C2 1.498, C4 1.539, C6 1.557, H10 1.090
C4: C3 1.539, C5 1.544, H11 1.088, H12 1.088
C5: C4 1.544, C6 1.544, H13 1.089, H14 1.087
C6: C3 1.557, C5 1.544, H15 1.085, H16 1.090
C7: C2 1.497, C8 1.469, O9 1.429, H17 1.084
C8: C7 1.469, O9 1.422, H18 1.081, H19 1.083
O9: C7 1.429, C8 1.422

Double bond: O1=C2

atom	x (Å)	y (Å)	z (Å)
O1	-1.928	-0.835	0.888
C2	-0.734	-0.690	0.732
C3	-0.135	0.439	-0.050
C4	-1.072	1.543	-0.571
C5	-0.307	1.506	-1.912
C6	0.228	0.109	-1.528
C7	0.204	-1.708	1.301
C8	1.302	-1.283	2.179
O9	1.556	-1.682	0.838
H10	0.742	0.840	0.458
H11	-2.084	1.156	-0.665
H12	-1.095	2.481	-0.021
H13	0.495	2.242	-1.932
H14	-0.888	1.585	-2.827
H15	1.266	-0.130	-1.737
H16	-0.413	-0.683	-1.914
H17	-0.225	-2.693	1.444
H18	1.650	-1.969	2.939
H19	1.443	-0.228	2.381

C[S@@](=O)/C=C\C=C/OC(F)(F)F:

Bonds of each atom but hydrogen, with their lengths:
C1: S2 1.800, H13 1.087, H14 1.088, H15 1.088
S2: C1 1.800, O3 1.480, C4 1.770
O3: S2 1.480
C4: S2 1.770, C5 1.342, H16 1.084
C5: C4 1.342, C6 1.452, H17 1.083
C6: C5 1.452, C7 1.332, H18 1.078
C7: C6 1.332, O8 1.388, H19 1.079
O8: C7 1.388, C9 1.346
C9: O8 1.346, F10 1.317, F11 1.333, F12 1.333
F10: C9 1.317
F11: C9 1.333
F12: C9 1.333

Double bonds: S2=O3, C4=C5, C6=C7

atom	x (Å)	y (Å)	z (Å)
C1	3.403	-1.236	-1.143
S2	2.085	-0.399	-2.038
O3	1.046	-1.419	-2.305
C4	1.599	0.643	-0.692
C5	0.398	0.706	-0.096
C6	-0.763	-0.123	-0.365
C7	-1.898	-0.011	0.324
O8	-2.007	0.917	1.350
C9	-3.189	0.941	1.994
F10	-3.126	1.873	2.923
F11	-3.468	-0.226	2.575
F12	-4.203	1.221	1.175
H13	3.852	-1.937	-1.842
H14	4.142	-0.509	-0.812
H15	2.961	-1.763	-0.300
H16	2.381	1.342	-0.418
H17	0.280	1.459	0.673
H18	-0.716	-0.864	-1.146
H19	-2.775	-0.612	0.140

CC/C(CB(O)O)=N\O:

Bonds of each atom but hydrogen, with their lengths:
C1: C2 1.521, H10 1.088, H11 1.089, H12 1.088
C2: C1 1.521, C3 1.507, H13 1.093, H14 1.090
C3: C2 1.507, C4 1.501, N8 1.281
C4: C3 1.501, B5 1.587, H15 1.095, H16 1.093
B5: C4 1.587, O6 1.365, O7 1.353
O6: B5 1.365, H17 0.960
O7: B5 1.353, H18 0.970
N8: C3 1.281, O9 1.405
O9: N8 1.405, H19 0.960

Double bond: C3=N8

atom	x (Å)	y (Å)	z (Å)
C1	1.810	-1.087	1.312
C2	1.133	0.275	1.308
C3	0.085	0.468	0.243
C4	-0.481	-0.703	-0.507
B5	-1.587	-0.459	-1.618
O6	-2.039	-1.576	-2.259
O7	-2.090	0.751	-1.956
N8	-0.381	1.627	-0.040
O9	0.196	2.638	0.747
H10	2.551	-1.128	2.108
H11	2.325	-1.279	0.372
H12	1.101	-1.896	1.476
H13	0.656	0.463	2.273
H14	1.873	1.067	1.196
H15	-0.893	-1.409	0.222
H16	0.341	-1.257	-0.967
H17	-2.708	-1.353	-2.910
H18	-1.664	1.429	-1.408
H19	-0.228	3.430	0.409

C=C[C@@H](C[C@H](C=C)B(O)O)NC(C)=O:

Bonds of each atom but hydrogen, with their lengths:
C1: C2 1.330, H15 1.080, H16 1.081
C2: C1 1.330, C3 1.505, H17 1.084
C3: C2 1.505, C4 1.534, N11 1.446, H18 1.091
C4: C3 1.534, C5 1.536, H19 1.093, H20 1.093
C5: C4 1.536, C6 1.501, B8 1.586, H21 1.099
C6: C5 1.501, C7 1.336, H22 1.086
C7: C6 1.336, H23 1.083, H24 1.079
B8: C5 1.586, O9 1.368, O10 1.364
O9: B8 1.368, H25 0.959
O10: B8 1.364, H26 0.962
N11: C3 1.446, C12 1.361, H27 1.006
C12: N11 1.361, C13 1.508, O14 1.220
C13: C12 1.508, H28 1.089, H29 1.085, H30 1.090
O14: C12 1.220

Double bonds: C1=C2, C6=C7, C12=O14

atom	x (Å)	y (Å)	z (Å)
C1	-1.000	2.057	-2.860
C2	-1.232	2.045	-1.550
C3	-0.538	1.172	-0.540
C4	-1.572	0.483	0.359
C5	-0.960	-0.463	1.403
C6	0.027	0.214	2.309
C7	0.000	0.136	3.642
B8	-0.351	-1.778	0.759
O9	-1.023	-2.399	-0.258
O10	0.784	-2.375	1.225
N11	0.342	0.207	-1.161
C12	1.682	0.156	-0.926
C13	2.404	-0.974	-1.615
O14	2.254	0.936	-0.182
H15	-1.552	2.717	-3.513
H16	-0.249	1.422	-3.308
H17	-1.984	2.707	-1.135
H18	0.110	1.802	0.072
H19	-2.153	1.263	0.858
H20	-2.265	-0.081	-0.271
H21	-1.790	-0.827	2.024
H22	0.841	0.754	1.834
H23	-0.788	-0.399	4.158
H24	0.756	0.614	4.246
H25	-0.612	-3.235	-0.487
H26	1.169	-1.883	1.956
H27	-0.071	-0.503	-1.742
H28	1.898	-1.301	-2.522
H29	3.413	-0.653	-1.851
H30	2.460	-1.815	-0.924